## Isomers of C5H8N2Si, computed (isolated molecules, 298.15 K, ±0.4 kcal/mol)

isomer: ΔH relative to the lowest isomer listed (kcal/mol)
- Cc1nccc([SiH3])n1: 0.0
- C=Cc1cc([SiH3])[nH]n1: 19.1
- C=Cc1cc([SiH3])n[nH]1: 20.7